Conformers, calculated (isolated molecules, atoms numbered as in the SMILES, hydrogens last, ±0.1 kcal/mol)

**O=C(NC1CCCCC1)N1C[C@@H]2CCC[C@H]3CCC[C@@]32C1**

conformer: shape, ΔE (kcal/mol)
1: O1-C2-N3-C4 14°; C2-N3-C4-C5 74°; O1-C2-N10-C11 164°, 0.00
2: O1-C2-N3-C4 -14°; C2-N3-C4-C5 163°; O1-C2-N10-C11 -1°, 0.27
3: O1-C2-N3-C4 -10°; C2-N3-C4-C5 -160°; O1-C2-N10-C11 -3°, 1.33
4: O1-C2-N3-C4 -9°; C2-N3-C4-C5 -159°; O1-C2-N10-C11 -168°, 1.39

**C#CCC(=O)/C=C/[C@@H](O)c1ccc(C)cc1**

1: C2-C3-C4-O5 128°; C3-C4-C6-C7 -179°; C6-C7-C8-O9 -5°; C7-C8-O9-H23 169°; C7-C8-C10-C11 116°, 0.00
2: C2-C3-C4-O5 132°; C3-C4-C6-C7 -179°; C6-C7-C8-O9 -5°; C7-C8-O9-H23 168°; C7-C8-C10-C11 118°, 0.01
3: C2-C3-C4-O5 -132°; C3-C4-C6-C7 179°; C6-C7-C8-O9 -3°; C7-C8-O9-H23 169°; C7-C8-C10-C11 116°, 0.19
4: C2-C3-C4-O5 115°; C3-C4-C6-C7 -2°; C6-C7-C8-O9 -4°; C7-C8-O9-H23 170°; C7-C8-C10-C11 -66°, 0.22
5: C2-C3-C4-O5 116°; C3-C4-C6-C7 -2°; C6-C7-C8-O9 130°; C7-C8-O9-H23 169°; C7-C8-C10-C11 105°, 0.66

**C#CCC(=O)/C=C\[C@@H](O)c1ccc(C)cc1**

1: C2-C3-C4-O5 138°; C3-C4-C6-C7 163°; C6-C7-C8-O9 75°; C7-C8-O9-H23 -71°; C7-C8-C10-C11 63°; hydrogen bond O9-H···O5 2.01 Å, 0.00
2: C2-C3-C4-O5 139°; C3-C4-C6-C7 164°; C6-C7-C8-O9 73°; C7-C8-O9-H23 -71°; C7-C8-C10-C11 72°; hydrogen bond O9-H···O5 1.98 Å, 0.03
3: C2-C3-C4-O5 127°; C3-C4-C6-C7 -167°; C6-C7-C8-O9 144°; C7-C8-O9-H23 174°; C7-C8-C10-C11 101°, 0.45
4: C2-C3-C4-O5 129°; C3-C4-C6-C7 -165°; C6-C7-C8-O9 145°; C7-C8-O9-H23 172°; C7-C8-C10-C11 -75°, 0.48
5: C2-C3-C4-O5 124°; C3-C4-C6-C7 -168°; C6-C7-C8-O9 145°; C7-C8-O9-H23 174°; C7-C8-C10-C11 103°, 0.49

**NC(=O)[C@@H]1C[C@H]1C1CC1**

1: H10-N1-C2-O3 4°; N1-C2-C4-C5 -149°; C5-C6-C7-C8 13°, 0.00
2: H10-N1-C2-O3 2°; N1-C2-C4-C5 -148°; C5-C6-C7-C8 54°, 0.39
3: H10-N1-C2-O3 164°; N1-C2-C4-C5 28°; C5-C6-C7-C8 53°, 3.00
4: H10-N1-C2-O3 -168°; N1-C2-C4-C5 27°; C5-C6-C7-C8 125°, 3.06

**CN(C)c1cccc([C@@H]2CO2)c1**

1: C1-N2-C4-C5 18°; C7-C8-C9-C10 -128°, 0.00
2: C1-N2-C4-C5 -164°; C7-C8-C9-C10 47°, 0.42

**CC(C)[C@@]1(/C(C=O)=N/c2nnns2)CCCCO1**

1: C1-C2-C4-C5 -62°; C2-C4-C5-C6 -65°; C4-C5-C6-O7 142°; C5-N8-C9-N10 -69°; C2 on C4 equatorial; C5 on C4 axial, 0.00
2: C1-C2-C4-C5 57°; C2-C4-C5-C6 -80°; C4-C5-C6-O7 153°; C5-N8-C9-N10 -75°; C2 on C4 equatorial; C5 on C4 axial, 0.27
3: C1-C2-C4-C5 170°; C2-C4-C5-C6 -97°; C4-C5-C6-O7 -127°; C5-N8-C9-N10 56°; C2 on C4 equatorial; C5 on C4 axial, 0.52
4: C1-C2-C4-C5 54°; C2-C4-C5-C6 71°; C4-C5-C6-O7 -99°; C5-N8-C9-N10 48°; C2 on C4 equatorial; C5 on C4 axial, 2.97